Tautomeric equilibria, calculated (isolated molecules, 298.15 K, from a machine-learned potential, ±0.5 kcal/mol):

tautomer A: tautomer B | ΔH (A to B) (kcal/mol) | ΔG (A to B) (kcal/mol)
- CC(=O)NCC(=O)Nc1cccc(C(=O)O)c1: C=C(O)NCC(O)=Nc1cccc(C(=O)O)c1 | 38.6 | 39.3
- CC(=O)NCC(=O)Nc1cccc(C(=O)O)c1: CC(=O)NCC(O)=Nc1cccc(C(=O)O)c1 | 12.0 | 12.3
- CC(=O)NCC(=O)Nc1cccc(C(=O)O)c1: CC(=O)NC=C(O)Nc1cccc(C(=O)O)c1 | 21.2 | 21.8
- CC(=O)NCC(=O)Nc1cccc(C(=O)O)c1: C=C(O)NC=C(O)Nc1cccc(C(=O)O)c1 | 49.8 | 49.5
- CN(CC(C)(C)C)C(=O)CN: CN(CC(C)(C)C)C(O)=CN | 20.3 | 21.3
- CN(CC(C)(C)C)C(=O)CN: CN(CC(C)(C)C)C(O)C=N | 21.3 | 22.0
- CCCC(O)C(N)=O: CCCC(=O)C(N)O | 13.3 | 13.6
- CCCC(O)C(N)=O: CCC=C(O)C(N)O | 24.7 | 24.9
- CCCC(O)C(N)=O: CCCC(O)C(=N)O | 12.9 | 13.3
- CCCC(O)C(N)=O: CCCC(O)=C(N)O | 23.9 | 24.3